## Heats of reaction (calculated, gas phase, 298.15 K, ±0.02 eV)

reaction,ΔH (eV),ΔG (eV),log10 K
CC(C)(O)CCl + chlorine (ClCl) → CC(C)(O)C(Cl)Cl + hydrogen chloride (Cl),-1.154,-1.122,19.0
CC(C)(O)CCl + water (O) → CC(C)(O)CO + hydrogen chloride (Cl),0.252,0.269,-4.5
CC(C)(O)CN + chlorine (ClCl) → CC(O)(CN)CCl + hydrogen chloride (Cl),-1.271,-1.251,21.2
CC(C)(O)CN → C=C(C)CN + water (O),0.671,0.156,-2.6
CC(C)(O)C[N+](=O)[O-] → CC(C)=C[N+](=O)[O-] + water (O),0.626,0.100,-1.7
CC(C)(O)C[N+](=O)[O-] → C=C(C)C[N+](=O)[O-] + water (O),0.668,0.139,-2.3